**Conformers, computed (gas phase, atoms numbered as in the SMILES, hydrogens last, ±0.1 kcal/mol)**

**N#Cc1ncc(C(=O)O)[nH]1**

conformer,shape,relative energy (kcal/mol)
1,C5-C6-C7-O8 -180°; C6-C7-O9-H12 -180°,0.00
2,C5-C6-C7-O8 0°; C6-C7-O9-H12 -180°,1.22

13
N#Cc1ncc(C(=O)O)[nH]1 conformer 1, 0.00 kcal/mol
N 3.39 -2.38 -0.52
C 2.43 -1.73 -0.61
C 1.26 -0.93 -0.66
N 0.61 -0.58 -1.76
C -0.43 0.18 -1.32
C -0.41 0.29 0.05
C -1.25 0.96 1.04
O -1.04 0.92 2.23
O -2.28 1.61 0.48
N 0.68 -0.43 0.46
H -1.15 0.61 -2.00
H -2.77 2.02 1.20
H 0.97 -0.54 1.42

13
N#Cc1ncc(C(=O)O)[nH]1 conformer 2, 1.22 kcal/mol
N -2.18 0.78 3.36
C -1.50 0.32 2.54
C -0.68 -0.19 1.49
N -0.06 -1.36 1.50
C 0.60 -1.41 0.31
C 0.37 -0.27 -0.42
C 0.85 0.13 -1.74
O 1.57 -0.53 -2.44
O 0.37 1.34 -2.09
N -0.45 0.50 0.35
H 1.20 -2.26 0.03
H 0.72 1.54 -2.97
H -0.81 1.41 0.10

**N#Cc1ncc(/C=C/c2c(Cl)cnnc2Cl)nn1**

conformer,shape,relative energy (kcal/mol)
1,C5-C6-C7-C8 -176°; C7-C8-C9-C10 41°,0.00
2,C5-C6-C7-C8 4°; C7-C8-C9-C10 42°,0.52

**N#Cc1ncc(/C=C\c2c(Cl)cnnc2Cl)nn1**

conformer,shape,relative energy (kcal/mol)
1,C5-C6-C7-C8 172°; C7-C8-C9-C10 -64°,0.00
2,C5-C6-C7-C8 -37°; C7-C8-C9-C10 -58°,0.28
3,C5-C6-C7-C8 -34°; C7-C8-C9-C10 125°,0.90

**N#Cc1ncc(N(C=O)C(=O)CF)cn1**

conformer,shape,relative energy (kcal/mol)
1,C5-C6-N7-C8 63°; C6-N7-C8-O9 -1°; C6-N7-C10-O11 -164°; N7-C10-C12-F13 37°,0.00
2,C5-C6-N7-C8 -54°; C6-N7-C8-O9 176°; C6-N7-C10-O11 1°; N7-C10-C12-F13 -178°,0.03
3,C5-C6-N7-C8 -71°; C6-N7-C8-O9 0°; C6-N7-C10-O11 178°; N7-C10-C12-F13 -176°,0.88

**N#Cc1ncc(OCB(O)O)cn1**

conformer,shape,relative energy (kcal/mol)
1,C5-C6-O7-C8 -176°; C6-O7-C8-B9 69°; O7-C8-B9-O10 8°; C8-B9-O10-H17 180°; C8-B9-O11-H18 -177°,0.00
2,C5-C6-O7-C8 -175°; C6-O7-C8-B9 -79°; O7-C8-B9-O10 168°; C8-B9-O10-H17 -2°; C8-B9-O11-H18 -1°,0.09
3,C5-C6-O7-C8 1°; C6-O7-C8-B9 178°; O7-C8-B9-O10 179°; C8-B9-O10-H17 179°; C8-B9-O11-H18 -180°,0.14

19
N#Cc1ncc(OCB(O)O)cn1 conformer 1, 0.00 kcal/mol
N 2.32 -4.55 1.61
C 1.99 -3.47 1.34
C 1.58 -2.13 1.01
N 1.89 -1.17 1.89
C 1.50 0.05 1.57
C 0.80 0.34 0.39
O 0.46 1.62 0.18
C -0.33 1.89 -0.98
B -1.82 1.35 -0.90
O -2.25 0.85 0.28
O -2.55 1.47 -2.05
C 0.53 -0.74 -0.45
N 0.92 -1.98 -0.14
H 1.74 0.85 2.26
H -0.35 2.98 -1.04
H 0.18 1.55 -1.88
H -3.16 0.53 0.29
H -3.46 1.18 -2.00
H 0.00 -0.63 -1.38

19
N#Cc1ncc(OCB(O)O)cn1 conformer 2, 0.09 kcal/mol
N 0.17 -0.87 -5.31
C 0.01 -0.79 -4.17
C -0.21 -0.69 -2.74
N -0.82 -1.73 -2.17
C -1.02 -1.63 -0.86
C -0.60 -0.52 -0.13
O -0.86 -0.53 1.20
C -0.54 0.67 1.93
B 1.02 0.80 2.25
O 1.56 1.96 2.72
O 1.85 -0.25 2.10
C 0.03 0.50 -0.83
N 0.23 0.41 -2.15
H -1.51 -2.45 -0.36
H -0.96 1.53 1.42
H -1.09 0.56 2.87
H 0.94 2.68 2.80
H 1.40 -1.04 1.80
H 0.40 1.40 -0.36

19
N#Cc1ncc(OCB(O)O)cn1 conformer 3, 0.14 kcal/mol
N 5.35 1.27 -2.09
C 4.28 1.10 -1.68
C 2.94 0.88 -1.17
N 2.58 -0.38 -0.98
C 1.34 -0.58 -0.51
C 0.49 0.49 -0.24
O -0.76 0.40 0.24
C -1.26 -0.91 0.51
B -2.73 -0.83 1.10
O -3.30 -2.04 1.36
O -3.29 0.38 1.31
C 0.99 1.77 -0.48
N 2.21 1.98 -0.95
H 1.05 -1.61 -0.36
H -1.26 -1.51 -0.40
H -0.61 -1.42 1.23
H -4.18 -2.01 1.73
H -4.18 0.37 1.67
H 0.36 2.63 -0.28

**N#Cc1nccc(S(=O)(=O)[C@@]23CCN(CC=O)CC[C@@H]2C3)n1**

conformer,shape,relative energy (kcal/mol)
1,C6-C7-S8-O9 -16°; C7-S8-C11-C12 66°; C13-N14-C15-C16 -71°; N14-C15-C16-O17 148°,0.00
2,C6-C7-S8-O9 18°; C7-S8-C11-C12 84°; C13-N14-C15-C16 -72°; N14-C15-C16-O17 154°,0.25
3,C6-C7-S8-O9 18°; C7-S8-C11-C12 85°; C13-N14-C15-C16 -162°; N14-C15-C16-O17 -2°,0.70
4,C6-C7-S8-O9 -15°; C7-S8-C11-C12 66°; C13-N14-C15-C16 -163°; N14-C15-C16-O17 -1°,0.74
5,C6-C7-S8-O9 86°; C7-S8-C11-C12 -85°; C13-N14-C15-C16 -163°; N14-C15-C16-O17 0°,1.27